One bond to hydrogen stretched or pressed, computed positions (Å) and forces (eV/Å, ±0.009). Atoms in the order of the SMILES, hydrogens last

molecule,bond,relaxed length (Å),length (Å),"force on H, away from its neighbour (eV/Å)",energy above the relaxed shape (eV)
OC(O)(CCl)c1ccccc1,O3–H13,0.96,1.06,-3.52,0.19
C/C(=C/c1ccc([N+](=O)[O-])cc1)N(C)C,C6–H21,1.07,1.30,-4.29,0.56
C=CCNC(=O)CC#CC,N4–H16,1.00,0.88,8.19,0.43
N#C[C@](N)(CC1CC1)c1ccncc1,C11–H25,1.09,1.00,3.85,0.15
[SiH3]NC(=S)NS,Si1–H7,1.48,1.36,2.80,0.15
O=C(CS)OC(=O)Cc1ccc(F)cc1,C11–H22,1.08,1.29,-4.24,0.56
C=C[C@H](CCO)S/C=C/c1ccc(Cl)cc1,C1–H18,1.08,1.29,-4.20,0.55

**OC(O)(CCl)c1ccccc1**

atom,x (Å),y (Å),z (Å),Fx (eV/Å),Fy (eV/Å),Fz (eV/Å)
O1,1.51,1.15,-1.43,-0.01,-0.04,0.01
C2,0.22,1.13,-0.90,0.13,0.02,0.13
O3,-0.13,2.39,-0.38,2.28,0.91,2.33
C4,-0.82,0.81,-1.97,-0.01,0.02,-0.03
Cl5,-0.67,1.91,-3.37,0.00,0.01,0.00
C6,0.16,0.05,0.16,-0.01,-0.01,-0.02
C7,-0.84,0.10,1.13,0.00,-0.01,0.00
C8,-0.95,-0.92,2.07,0.00,0.01,-0.01
C9,-0.06,-1.99,2.05,0.01,-0.02,0.01
C10,0.94,-2.04,1.09,0.00,0.02,-0.01
C11,1.05,-1.03,0.14,-0.01,-0.01,0.01
H12,1.49,1.73,-2.19,0.00,0.02,-0.02
H13,0.60,2.64,0.34,-2.39,-0.92,-2.41
H14,-0.67,-0.20,-2.34,0.00,0.01,0.01
H15,-1.82,0.92,-1.56,-0.01,-0.01,0.00
H16,-1.52,0.94,1.15,0.01,0.00,0.00
H17,-1.73,-0.87,2.83,0.00,0.00,0.00
H18,-0.15,-2.77,2.79,0.00,0.01,0.00
H19,1.63,-2.87,1.07,0.00,-0.01,0.00
H20,1.82,-1.06,-0.61,0.01,0.00,-0.01

**C/C(=C/c1ccc([N+](=O)[O-])cc1)N(C)C**

atom,x (Å),y (Å),z (Å),Fx (eV/Å),Fy (eV/Å),Fz (eV/Å)
C1,-2.40,-2.30,0.78,-0.02,-0.02,-0.01
C2,-1.48,-1.19,0.35,-0.03,0.04,0.01
C3,-0.18,-1.47,0.11,0.02,0.00,0.00
C4,0.94,-0.55,-0.06,0.05,0.00,-0.03
C5,0.98,0.72,0.54,-0.06,0.15,0.10
C6,2.09,1.54,0.43,0.01,3.46,1.71
C7,3.19,1.09,-0.29,0.07,0.23,0.09
N8,4.36,1.95,-0.42,-0.04,0.10,0.07
O9,5.32,1.52,-1.04,0.03,-0.02,-0.03
O10,4.32,3.05,0.11,0.09,-0.04,-0.06
C11,3.20,-0.17,-0.88,-0.07,0.00,0.03
C12,2.09,-0.98,-0.76,0.01,-0.01,0.00
N13,-2.05,0.07,0.22,0.03,-0.02,-0.01
C14,-1.67,0.92,-0.90,-0.02,0.01,0.04
C15,-3.38,0.33,0.71,0.00,0.02,-0.01
H16,-3.31,-2.34,0.18,0.01,0.00,0.01
H17,-2.70,-2.18,1.83,0.00,0.00,-0.01
H18,-1.88,-3.25,0.70,0.00,0.00,0.00
H19,0.09,-2.52,0.08,0.00,0.00,0.00
H20,0.13,1.06,1.11,0.01,-0.01,-0.01
H21,2.13,2.71,0.99,-0.10,-3.86,-1.88
H22,4.08,-0.49,-1.43,0.01,0.00,0.00
H23,2.09,-1.96,-1.21,-0.01,0.00,0.00
H24,-1.27,1.88,-0.57,0.00,-0.01,0.00
H25,-2.55,1.11,-1.52,0.00,0.00,-0.01
H26,-0.92,0.42,-1.51,0.02,0.00,-0.02
H27,-3.49,1.40,0.88,0.00,0.00,0.00
H28,-3.55,-0.17,1.66,0.00,-0.01,0.02
H29,-4.16,0.02,0.00,0.00,-0.01,0.00

**C=CCNC(=O)CC#CC**

atom,x (Å),y (Å),z (Å),Fx (eV/Å),Fy (eV/Å),Fz (eV/Å)
C1,-2.06,1.54,0.95,-0.02,-0.01,0.02
C2,-2.36,0.40,1.56,-0.02,0.04,0.00
C3,-1.72,-0.93,1.27,-0.02,-0.05,-0.05
N4,-0.63,-0.86,0.33,-6.56,-4.19,-1.91
C5,-0.74,-1.34,-0.93,-0.17,-0.13,-0.06
O6,-1.71,-1.95,-1.35,0.07,0.05,0.02
C7,0.47,-1.11,-1.83,0.00,0.04,0.03
C8,1.53,-0.27,-1.28,-0.01,0.00,0.02
C9,2.38,0.43,-0.78,-0.01,-0.01,0.00
C10,3.43,1.28,-0.22,0.00,0.02,0.00
H11,-2.58,2.46,1.21,0.01,-0.01,0.00
H12,-1.31,1.60,0.18,0.01,0.00,-0.01
H13,-3.13,0.38,2.32,0.01,0.00,-0.01
H14,-2.46,-1.61,0.84,0.00,0.00,0.02
H15,-1.37,-1.37,2.21,0.01,0.00,0.00
H16,0.09,-0.40,0.53,6.70,4.30,1.94
H17,0.09,-0.68,-2.75,0.00,0.00,0.00
H18,0.86,-2.10,-2.09,0.00,-0.02,0.00
H19,3.76,0.89,0.75,0.00,-0.01,0.01
H20,3.07,2.29,-0.07,0.00,-0.01,0.00
H21,4.29,1.31,-0.88,0.01,0.00,-0.01

**N#C[C@](N)(CC1CC1)c1ccncc1**

atom,x (Å),y (Å),z (Å),Fx (eV/Å),Fy (eV/Å),Fz (eV/Å)
N1,0.39,-3.38,-0.42,0.00,0.00,0.00
C2,0.54,-2.25,-0.60,0.00,0.00,0.00
C3,0.79,-0.81,-0.85,0.01,0.02,0.02
N4,1.60,-0.60,-2.04,0.00,0.00,0.00
C5,1.56,-0.24,0.36,-0.03,0.00,0.02
C6,0.87,-0.40,1.68,-0.01,0.02,-0.01
C7,1.24,0.53,2.80,0.02,0.02,0.00
C8,-0.10,0.65,2.15,0.03,-0.01,-0.01
C9,-0.54,-0.08,-1.02,0.01,0.00,0.01
C10,-0.55,1.20,-1.57,-0.01,-0.08,0.03
C11,-1.75,1.88,-1.65,0.18,-3.38,1.42
N12,-2.92,1.39,-1.24,-0.05,-0.12,0.05
C13,-2.90,0.16,-0.72,-0.01,0.05,-0.01
C14,-1.75,-0.61,-0.59,0.01,0.01,-0.01
H15,1.15,-0.99,-2.85,0.00,0.00,-0.01
H16,2.49,-1.07,-1.94,0.00,0.00,0.00
H17,2.54,-0.73,0.38,0.02,-0.01,-0.01
H18,1.73,0.82,0.14,0.00,0.00,0.00
H19,0.65,-1.42,1.96,0.00,-0.01,0.00
H20,1.97,1.30,2.59,-0.02,-0.02,0.00
H21,1.29,0.12,3.80,0.00,0.00,0.00
H22,-0.27,1.50,1.49,0.00,-0.01,0.00
H23,-0.97,0.32,2.70,-0.01,0.00,0.00
H24,0.37,1.65,-1.92,0.00,0.00,0.00
H25,-1.78,2.80,-2.04,-0.12,3.54,-1.50
H26,-3.85,-0.24,-0.40,-0.01,-0.01,0.01
H27,-1.80,-1.60,-0.16,0.00,0.00,0.00

**[SiH3]NC(=S)NS**

atom,x (Å),y (Å),z (Å),Fx (eV/Å),Fy (eV/Å),Fz (eV/Å)
Si1,1.00,0.77,1.66,0.24,1.56,-2.15
N2,0.14,-0.18,0.45,-0.01,0.00,-0.04
C3,0.04,0.25,-0.82,0.00,0.01,0.02
S4,0.68,1.70,-1.31,0.00,0.00,-0.02
N5,-0.63,-0.55,-1.71,-0.01,-0.02,-0.02
S6,-1.33,-2.04,-1.36,0.00,0.01,-0.01
H7,0.88,-0.01,2.77,-0.24,-1.61,2.28
H8,0.34,2.06,1.89,0.00,0.03,-0.03
H9,2.41,0.93,1.31,0.02,0.02,-0.03
H10,-0.27,-1.08,0.66,0.01,0.02,-0.01
H11,-0.68,-0.18,-2.64,-0.01,0.00,0.00
H12,-2.56,-1.61,-0.99,0.00,0.00,0.00

**O=C(CS)OC(=O)Cc1ccc(F)cc1**

atom,x (Å),y (Å),z (Å),Fx (eV/Å),Fy (eV/Å),Fz (eV/Å)
O1,1.26,-2.15,-0.28,0.01,-0.03,-0.04
C2,1.32,-1.41,0.66,0.00,0.03,0.03
C3,2.39,-0.38,0.93,-0.01,0.01,0.01
S4,3.92,-0.66,0.03,0.02,0.00,0.00
O5,0.39,-1.37,1.66,-0.02,-0.01,0.02
C6,-0.89,-1.88,1.42,0.03,0.00,-0.01
O7,-1.42,-2.49,2.29,-0.01,0.00,0.01
C8,-1.53,-1.48,0.10,-0.02,0.00,0.00
C9,-1.22,-0.06,-0.30,0.04,0.03,-0.05
C10,-1.65,1.00,0.49,-0.08,0.17,0.12
C11,-1.36,2.31,0.15,-1.20,2.86,2.22
C12,-0.63,2.55,-1.01,-0.02,0.31,0.08
F13,-0.34,3.81,-1.34,0.01,-0.04,-0.02
C14,-0.19,1.52,-1.82,-0.04,-0.08,0.03
C15,-0.49,0.21,-1.46,0.00,-0.01,0.00
H16,1.95,0.59,0.68,0.00,-0.01,0.00
H17,2.62,-0.37,1.99,0.00,0.00,0.00
H18,3.33,-0.99,-1.13,-0.01,0.00,-0.01
H19,-1.18,-2.18,-0.65,0.00,0.01,0.01
H20,-2.60,-1.63,0.24,0.00,0.00,0.00
H21,-2.22,0.80,1.39,0.00,-0.02,0.01
H22,-1.75,3.31,0.87,1.30,-3.24,-2.41
H23,0.37,1.74,-2.72,0.00,0.02,0.00
H24,-0.15,-0.61,-2.08,0.00,-0.01,-0.01

**C=C[C@H](CCO)S/C=C/c1ccc(Cl)cc1**

atom,x (Å),y (Å),z (Å),Fx (eV/Å),Fy (eV/Å),Fz (eV/Å)
C1,0.79,-0.38,3.29,2.56,1.72,2.19
C2,-0.44,0.14,3.18,0.16,0.16,0.17
C3,-1.55,-0.41,2.34,0.02,-0.03,-0.06
C4,-1.29,-1.80,1.77,0.02,0.00,0.03
C5,-2.49,-2.39,1.06,-0.04,0.00,0.00
O6,-3.55,-2.46,2.01,0.00,0.00,0.00
S7,-1.99,0.81,1.05,0.00,0.00,0.01
C8,-0.50,0.84,0.14,0.00,-0.01,0.00
C9,-0.45,1.11,-1.17,0.01,0.00,0.00
C10,0.78,1.25,-1.96,0.01,0.01,-0.01
C11,2.05,1.34,-1.38,-0.02,-0.01,-0.01
C12,3.19,1.44,-2.16,0.00,0.00,0.02
C13,3.06,1.47,-3.55,0.01,0.00,-0.02
Cl14,4.48,1.60,-4.53,-0.01,0.00,0.00
C15,1.81,1.40,-4.15,0.03,0.01,0.05
C16,0.68,1.29,-3.35,-0.03,-0.01,0.02
H17,1.07,-1.29,2.78,0.17,0.03,0.09
H18,1.68,0.19,4.03,-2.89,-1.86,-2.41
H19,-0.67,1.06,3.71,-0.02,-0.01,-0.01
H20,-2.46,-0.45,2.94,-0.01,0.00,0.02
H21,-0.45,-1.77,1.07,0.01,0.00,-0.01
H22,-1.01,-2.46,2.59,-0.01,0.00,-0.01
H23,-2.77,-1.75,0.22,0.00,0.00,0.00
H24,-2.24,-3.38,0.69,0.01,0.00,0.00
H25,-4.35,-2.74,1.56,0.01,0.00,0.00
H26,0.40,0.68,0.72,0.00,0.00,0.00
H27,-1.38,1.22,-1.71,0.00,0.00,0.00
H28,2.15,1.34,-0.30,0.00,0.00,0.01
H29,4.16,1.51,-1.71,0.00,0.00,-0.01
H30,1.73,1.43,-5.23,-0.01,0.00,-0.04
H31,-0.29,1.23,-3.82,0.01,0.00,0.00